Geometry, computed (gas phase, Å, at the energy minimum)

35
C12H16ClN3O3
C -0.0401 -2.4520 -0.7540
C -0.0858 1.6664 1.1396
O -0.1821 1.7889 2.3394
C 1.1122 1.0696 0.4285
N -2.1937 2.7633 -1.4519
H -3.4808 -0.6539 0.3667
H -2.8508 -1.9711 -0.6439
C -0.4233 -0.9384 -0.7137
H 1.3502 1.7882 -0.3571
N -1.0402 2.2450 -1.0728
C 1.3923 -2.5968 -0.1679
H -0.7592 -2.9881 -0.1361
H 3.3360 -1.0795 1.8757
H -0.0923 -2.8552 -1.7632
H -2.3992 2.9482 -2.4171
C 1.5595 -1.3182 0.6321
H 1.5013 -3.4869 0.4459
H 2.1327 -2.6189 -0.9645
C 0.8885 -0.2830 -0.2769
H -2.8405 2.8357 1.5909
O -1.4726 -0.6536 0.1814
H 1.3432 0.3739 -2.0441
H 3.5231 -0.6227 0.1703
N -3.0528 3.0700 -0.4901
H 3.1241 1.5574 1.1551
H 2.0380 0.8904 2.3709
C 2.8457 -0.6178 1.0227
C 2.3486 0.8151 1.3308
O 1.7126 -0.2900 -1.4549
C -2.4054 2.7176 0.6162
C -2.7374 -0.9157 -0.3805
C -1.1516 2.2006 0.2583
Cl 0.5940 -1.5111 2.1514
H -0.6959 -0.5678 -1.7078
H -2.8982 -0.3097 -1.2794

Structure: CO[C@@H]1CC[C@@]2(Cl)CC[C@H](C(=O)c3cn[nH]n3)[C@]12O